**Calculated proton affinity by substituent (gas phase, 298.15 K, machine-learned potential, ±2 kJ/mol)**

substituent,molecule,product,proton affinity (kJ/mol)
nitro,CC(C)(C)COC(=O)NC[N+](=O)[O-],CC(C)(C)COC(=[OH+])NC[N+](=O)[O-],840.7
fluoro,CC(C)(C)COC(=O)NCF,CC(C)(C)COC(=[OH+])NCF,847.3
trifluoromethyl,CC(C)(C)COC(=O)NCC(F)(F)F,CC(C)(C)COC(=[OH+])NCC(F)(F)F,850.4
chloro,CC(C)(C)COC(=O)NCCl,CC(C)(C)COC(=[OH+])NCCl,852.4
bromo,CC(C)(C)COC(=O)NCBr,CC(C)(C)COC(=[OH+])NCBr,853.6
mercapto,CC(C)(C)COC(=O)NCS,CC(C)(C)COC(=[OH+])NCS,865.6
formyl,CC(C)(C)COC(=O)NCC=O,CC(C)(C)COC(=[OH+])NCC=O,882.2
H,CNC(=O)OCC(C)(C)C,CNC(=[OH+])OCC(C)(C)C,882.9
ethynyl,C#CCNC(=O)OCC(C)(C)C,C#CCNC(=[OH+])OCC(C)(C)C,883.5
methyl,CCNC(=O)OCC(C)(C)C,CCNC(=[OH+])OCC(C)(C)C,888.1
isopropyl,CC(C)CNC(=O)OCC(C)(C)C,CC(C)CNC(=[OH+])OCC(C)(C)C,892.3
methylthio,CSCNC(=O)OCC(C)(C)C,CSCNC(=[OH+])OCC(C)(C)C,893.6
methoxy,COCNC(=O)OCC(C)(C)C,COCNC(=[OH+])OCC(C)(C)C,898.6
cyclopropyl,CC(C)(C)COC(=O)NCC1CC1,CC(C)(C)COC(=[OH+])NCC1CC1,899.8
acetyl,CC(=O)CNC(=O)OCC(C)(C)C,CC(=O)CNC(=[OH+])OCC(C)(C)C,902.3
phenyl,CC(C)(C)COC(=O)NCc1ccccc1,CC(C)(C)COC(=[OH+])NCc1ccccc1,903.2
acetoxy,CC(=O)OCNC(=O)OCC(C)(C)C,CC(=O)OCNC(=[OH+])OCC(C)(C)C,906.7
amino,CC(C)(C)COC(=O)NCN,CC(C)(C)COC(=[OH+])NCN,919.7
hydroxymethyl,CC(C)(C)COC(=O)NCCO,CC(C)(C)COC(=[OH+])NCCO,920.7
carbamoyl,CC(C)(C)COC(=O)NCC(N)=O,CC(C)(C)COC(=[OH+])NCC(N)=O,923.1